## Conformers (calculated, isolated molecules, atoms numbered as in the SMILES, hydrogens last, ±0.1 kcal/mol)

### Cc1ccc(/N=C/C=C\[SiH3])cc1

conformer: shape | energy above the lowest (kcal/mol)
- 1: C4-C5-N6-C7 40°; N6-C7-C8-C9 5° | 0.00
- 2: C4-C5-N6-C7 90°; N6-C7-C8-C9 -179° | 2.61
- 3: C4-C5-N6-C7 92°; N6-C7-C8-C9 180° | 2.62

### Cc1ccc(/N=C\C=C/[SiH3])cc1

- 1: C4-C5-N6-C7 -64°; N6-C7-C8-C9 176° | 0.00
- 2: C4-C5-N6-C7 124°; N6-C7-C8-C9 174° | 0.06
- 3: C4-C5-N6-C7 126°; N6-C7-C8-C9 174° | 0.14
- 4: C4-C5-N6-C7 136°; N6-C7-C8-C9 -53° | 2.82

### Cc1ccc(/N=C\C=C\[SiH3])cc1

- 1: C4-C5-N6-C7 -64°; N6-C7-C8-C9 179° | 0.00
- 2: C4-C5-N6-C7 100°; N6-C7-C8-C9 -178° | 0.16
- 3: C4-C5-N6-C7 -90°; N6-C7-C8-C9 179° | 0.22
- 4: C4-C5-N6-C7 68°; N6-C7-C8-C9 30° | 3.77

### Cc1ccc(/N=C/C=C/c2ccc(F)cc2)cc1

- 1: C4-C5-N6-C7 141°; N6-C7-C8-C9 179°; C8-C9-C10-C11 180° | 0.00
- 2: C4-C5-N6-C7 -42°; N6-C7-C8-C9 -6°; C8-C9-C10-C11 178° | 2.60

### Cc1ccc(/N=C/C=C\c2ccc(F)cc2)cc1

- 1: C4-C5-N6-C7 140°; N6-C7-C8-C9 172°; C8-C9-C10-C11 143° | 0.00
- 2: C4-C5-N6-C7 -143°; N6-C7-C8-C9 176°; C8-C9-C10-C11 -42° | 0.08
- 3: C4-C5-N6-C7 42°; N6-C7-C8-C9 -22°; C8-C9-C10-C11 -156° | 3.95

### Cc1ccc(/N=C\C=C/c2ccc(F)cc2)cc1

- 1: C4-C5-N6-C7 128°; N6-C7-C8-C9 169°; C8-C9-C10-C11 146° | 0.00
- 2: C4-C5-N6-C7 -57°; N6-C7-C8-C9 168°; C8-C9-C10-C11 146° | 0.02
- 3: C4-C5-N6-C7 74°; N6-C7-C8-C9 176°; C8-C9-C10-C11 -42° | 0.98
- 4: C4-C5-N6-C7 130°; N6-C7-C8-C9 -50°; C8-C9-C10-C11 135° | 2.37